Enthalpies of isomers, calculated (isolated molecules, 298.15 K, ±0.2 kcal/mol)

C6H10ClFO:

| isomer | relative enthalpy (kcal/mol) |
| --- | --- |
| F[C@@H]1CCCOC[C@H]1Cl | 0.0 |
| F[C@@H]1CCCOC[C@@H]1Cl | 1.1 |

C11H10F3N:

| isomer | relative enthalpy (kcal/mol) |
| --- | --- |
| C=CC/N=C/c1ccc(C(F)(F)F)cc1 | 0.0 |
| C=CC/N=C\c1ccc(C(F)(F)F)cc1 | 5.4 |

C2H9NOSi:

| isomer | relative enthalpy (kcal/mol) |
| --- | --- |
| COC[SiH2]N | 0.0 |
| C[C@@](N)(O)[SiH3] | 9.7 |

C5H8BNO5:

| isomer | relative enthalpy (kcal/mol) |
| --- | --- |
| O=C1[C@@H](B(O)O)CC[C@@H]1[N+](=O)[O-] | 0.0 |
| O=C1[C@@H](B(O)O)CC[C@H]1[N+](=O)[O-] | 0.1 |

C8H13NO:

| isomer | relative enthalpy (kcal/mol) |
| --- | --- |
| CC/C(=C\C(N)=O)C1CC1 | 0.0 |
| CC/C(=C/C(N)=O)C1CC1 | 0.2 |

C8H9NO3:

| isomer | relative enthalpy (kcal/mol) |
| --- | --- |
| C#CC[C@@H](C=C)O/C=C/[N+](=O)[O-] | 0.0 |
| C#CC[C@@H](C=C)O/C=C\[N+](=O)[O-] | 3.2 |

C13H24FN3O2:

| isomer | relative enthalpy (kcal/mol) |
| --- | --- |
| C[C@@H]1[C@@H](O[C@@H]2CN[C@H]3CCN[C@]3(F)C2)OCC[C@@H]1N | 0.0 |
| C[C@@H]1[C@H](O[C@@H]2CN[C@@H]3CCN[C@@]3(F)C2)OCC[C@@H]1N | 0.8 |
| C[C@@H]1[C@@H](O[C@H]2CN[C@@H]3CCN[C@@]3(F)C2)OCC[C@H]1N | 0.8 |
| C[C@@H]1[C@@H](O[C@H]2CN[C@H]3CCN[C@]3(F)C2)OCC[C@@H]1N | 2.4 |

C10H11NO2:

| isomer | relative enthalpy (kcal/mol) |
| --- | --- |
| Cc1ccc(/C=N/C(=O)CO)cc1 | 0.0 |
| Cc1ccc(/C=N\C(=O)CO)cc1 | 3.2 |